Computed bonds broken and formed (isolated molecules, 298.15 K, bond dissociation enthalpies in kcal/mol, ±0.6 kcal/mol)

Nc1ccc2c(C(F)(F)F)c[nH]c2c1 + Cl -> FC(F)(F)c1c[nH]c2cc(Cl)ccc12 + N: ΔH 2.7 kcal/mol
  broken: C-N in Nc1ccc2c(C(F)(F)F)c[nH]c2c1 103.8, Cl-H in Cl 103.0
  formed: C-Cl in FC(F)(F)c1c[nH]c2cc(Cl)ccc12 96.9, N-H in N 107.2

Nc1ccc2c(C=O)c[nH]c2c1 + BrBr -> NBr + O=Cc1c[nH]c2cc(Br)ccc12: ΔH 15.4 kcal/mol
  broken: N-C in Nc1ccc2c(C=O)c[nH]c2c1 103.7, Br-Br in BrBr 46.0
  formed: N-Br in NBr 52.1, C-Br in O=Cc1c[nH]c2cc(Br)ccc12 82.2

Nc1ccc2c([N+](=O)[O-])c[nH]c2c1 + ClCl -> Nc1ccc2c([N+](=O)[O-])c[nH]c2c1Cl + Cl: ΔH -30.7 kcal/mol
  broken: C-H in Nc1ccc2c([N+](=O)[O-])c[nH]c2c1 114.9, Cl-Cl in ClCl 57.8
  formed: C-Cl in Nc1ccc2c([N+](=O)[O-])c[nH]c2c1Cl 100.4, H-Cl in Cl 103.0